Geometry, computed (isolated molecules, Å, at the energy minimum):

31
C9H17NO4
H 2.3637 -4.0294 -0.4700
H 2.1756 -4.3290 1.2815
O 1.1419 -2.7377 0.6054
C 2.3008 -3.5736 0.5145
H 0.7396 0.7156 -1.2313
O -1.8219 1.2510 0.8874
H -0.6005 -1.2387 -2.2374
C 1.9122 1.9832 0.5239
C 0.2112 0.5627 -0.2809
H -2.1979 1.9907 2.7252
H -2.8588 1.5352 -1.4585
H 3.1988 -2.9883 0.6933
H 2.5601 2.1122 1.3862
H -2.8556 -0.5948 -0.5047
H -1.5225 3.1762 1.5915
H -1.4277 1.0957 -2.3952
H 2.5237 1.8024 -0.3639
C -0.1398 -0.9082 -0.1593
H -1.4299 -2.3446 -1.1464
C 1.1148 -1.7310 -0.2800
O 1.0819 0.8739 0.7924
C -1.9482 0.9391 -1.4471
H -0.8084 2.4667 -0.4359
H -0.4694 1.9326 2.3120
C -1.4693 2.1376 1.9324
O 1.9775 -1.5469 -1.1032
C -1.1222 -1.3082 -1.2794
N -2.3050 -0.4675 -1.3451
H -0.5985 -1.0856 0.8126
C -1.0609 1.4083 -0.2971
H 1.3347 2.9005 0.3772

Structure: COC(=O)[C@@H]1CNC[C@@H](OC)[C@H]1OC

31
C9H17NO4
C 0.5896 -0.7200 2.1889
H -1.5743 0.7980 1.6351
H 0.0578 -2.7021 -0.7811
H -1.1459 2.7698 -1.4088
C 0.4845 0.4089 1.1927
C 1.6005 -2.7615 2.6845
H -0.0985 0.8230 -4.4516
H 2.3324 -3.4201 2.2310
H -0.4392 1.7843 2.5611
H 0.6458 -3.2682 2.8008
H 1.4321 0.9544 1.2042
C 0.2655 -0.1449 -0.2159
H -0.7212 2.1794 -3.4992
C 0.0191 1.3770 -3.5247
O -0.8835 -0.9702 -0.1507
O 1.4662 -1.6565 1.7852
H 1.9413 -2.4194 3.6582
C 0.0827 1.0106 -1.1935
N -0.6821 2.4378 0.5917
O -0.0091 -0.7830 3.2311
C -1.0402 1.9273 -0.7271
O -0.1582 0.4557 -2.4709
H 1.0164 1.5889 -1.2085
H -0.8181 -1.8100 -2.0499
C -0.8293 -2.1016 -1.0012
H -1.9750 1.3523 -0.7307
H -1.3517 3.1367 0.8810
H -1.7188 -2.6896 -0.7908
H 1.0194 1.8189 -3.4945
H 1.1291 -0.7396 -0.5245
C -0.6372 1.3634 1.5780

Structure: COC(=O)[C@@H]1CNC[C@H](OC)[C@@H]1OC

31
C9H17NO4
H -0.8963 -1.7282 -1.0780
H -0.1478 -1.5282 -3.1395
H 1.0364 2.0458 -0.8314
H 1.2694 -0.4362 -0.9948
H -1.9506 -1.9903 1.7446
O 2.2459 0.6672 0.9989
H -1.3569 2.3072 -1.1090
O -0.2297 -1.2666 0.8166
O 0.5452 1.5628 2.1519
C -1.0075 2.0204 -0.1165
C 0.3720 -0.5798 -3.2967
H -0.3916 -2.6166 2.3044
H -2.8406 -0.7576 0.1674
C 0.3787 1.3899 -0.2550
H 2.2857 -0.2348 2.8621
H -2.4461 0.1274 -1.2955
O -0.0263 0.4055 -2.3675
C -2.0916 -0.1120 -0.2905
H 3.8424 -0.0317 2.0091
H 0.1224 -0.2037 -4.2845
H 1.4494 -0.7564 -3.2390
C 1.0260 1.2162 1.1025
H -1.0583 -3.1624 0.7495
N -1.9947 1.1233 0.4698
C -0.7625 -0.8513 -0.4307
H -0.9440 2.9176 0.4953
C 0.3012 0.0703 -1.0298
H 3.0435 1.3646 2.7857
H -1.7100 0.9175 1.4202
C 2.8923 0.4300 2.2523
C -0.9558 -2.3102 1.4281

Structure: COC(=O)[C@@H]1CNC[C@H](OC)[C@H]1OC

49
C16H26N2O3S2
C 0.0712 -2.9430 0.5537
H 1.1245 -3.1009 2.4156
H -0.8536 -2.7054 1.0878
H -1.9858 -2.8261 -1.1881
H 3.9832 -2.6698 2.5376
O 2.0177 -1.5953 4.1930
H -0.8700 5.2062 -2.2968
H 4.5037 -1.1337 1.7611
C 1.2694 -2.6210 1.4475
H 2.1694 -3.0530 0.9997
H 1.0092 -2.3428 -1.2871
C -1.0481 -2.7045 -1.7342
N -2.5121 -0.0393 -1.3623
H 2.7290 0.4098 0.7411
C 4.1154 -1.5993 2.6629
H -2.0776 1.1247 0.3262
S 2.5673 -0.8581 3.0901
H -0.7258 0.5587 -2.3512
H -0.8008 -3.6549 -2.2066
C -1.5577 4.5738 1.5050
C -2.2208 2.4305 -1.3041
N -2.2078 3.8338 -3.0477
C 1.5197 -1.1254 1.6619
O -2.7334 2.6437 -2.5244
C -2.6575 1.1881 -0.5951
C -1.1463 -0.3073 -1.8227
C -1.4088 4.2890 -2.1240
H -0.3050 -1.5338 -3.3832
H 2.7121 -1.1264 -0.1113
H 0.6055 -0.6305 2.0076
C 1.0127 0.1517 -0.5126
H -0.8374 -0.5818 0.2790
C -1.3671 3.4421 -0.9771
H -2.4716 4.0134 1.6831
C 2.0853 -0.4123 0.4277
H -3.1206 0.0124 -2.1704
C -0.2421 -0.7055 -0.6295
H -1.7849 5.5289 1.0398
H 4.7734 -1.3958 3.5044
H 1.4586 0.2777 -1.5031
H -2.0656 -1.5867 -3.3425
S -0.4172 3.6168 0.4782
O 2.7834 0.5554 3.2217
H 0.0631 -4.0225 0.3843
H 0.7268 1.1480 -0.1699
H -1.0474 4.7433 2.4505
H -3.7065 1.2897 -0.3136
C -1.1718 -1.5475 -2.7191
C 0.0425 -2.2153 -0.7831

Structure: CSc1cnoc1CN[C@@H]1CC[C@@H]2CC[C@@H](S(C)(=O)=O)CC[C@H]21